Calculated geometry (isolated molecules, Å, at the energy minimum):

19
C6H10O2S
H 1.564 -0.156 0.887
C 1.825 -0.084 -0.166
C -0.497 1.059 -0.511
H -1.972 1.154 0.997
C -1.474 -0.906 0.720
H -1.192 0.651 -2.244
H -0.053 2.043 -0.329
O -1.505 1.159 -1.482
H -0.393 0.700 1.625
C -1.004 -1.850 1.535
H -2.156 -1.175 -0.078
H 3.173 1.218 -1.606
S 2.950 1.336 -0.292
H 2.320 -0.996 -0.483
H -0.325 -1.608 2.343
C -1.093 0.538 0.803
H -1.296 -2.884 1.428
C 0.610 0.150 -1.023
O 0.519 -0.349 -2.125
SMILES: C=CC[C@H](O)C(=O)CS

27
C11H13NO2
O -1.684 0.449 2.149
H 1.281 -2.310 -3.272
C -0.932 0.323 1.206
N -0.745 -2.525 -3.012
H -0.492 -1.672 1.719
C 2.473 1.655 1.869
H 1.283 1.113 -0.412
C 0.465 -2.176 -2.573
H 1.719 -1.406 -1.009
O -1.523 2.572 0.651
C 1.342 2.204 1.428
H 0.726 2.778 -0.532
C -1.761 -2.370 -2.158
C 0.719 1.892 0.105
C -0.159 -0.957 0.969
H 3.027 0.946 1.266
C 0.710 -1.667 -1.302
H -2.737 -2.658 -2.525
C -0.351 -1.507 -0.420
H 2.885 1.909 2.835
C -1.618 -1.874 -0.869
H 0.813 2.918 2.048
H -2.483 -1.776 -0.227
H -1.097 1.132 -0.748
H -2.006 2.273 1.433
C -0.752 1.478 0.233
H 0.897 -0.745 1.147
SMILES: C=CC[C@H](O)C(=O)Cc1ccncc1

30
C10H18O2
H -1.266 0.296 3.697
H 1.227 0.859 1.187
H 2.651 1.088 0.164
C -1.746 -2.057 1.167
C -1.123 -0.593 3.100
H -1.075 1.137 0.210
H -2.695 -0.163 1.792
H 1.586 2.450 0.513
H 1.386 2.898 -1.923
H -1.772 -0.867 -0.660
C -1.903 -0.859 2.054
H 0.747 1.672 -3.022
C 0.782 1.077 -0.936
H -0.317 -1.260 3.376
H 2.372 1.491 -2.350
H -1.070 -2.773 1.631
C 1.612 1.379 0.310
C 0.270 -1.322 -0.177
H -1.302 1.248 -1.546
H 0.275 -0.602 -2.191
O 2.178 -0.838 -1.514
C 1.361 1.828 -2.133
H 2.467 -1.273 -0.701
C -1.198 -1.674 -0.206
H -2.712 -2.546 1.034
C -0.657 1.536 -0.714
O 1.022 -1.798 0.650
H -1.268 -2.522 -0.895
C 0.849 -0.437 -1.273
H -0.681 2.624 -0.642
SMILES: C=CCCC(=O)[C@H](O)C(C)(C)C